**Geometry and vibrations, calculated (gas phase, Å, at the energy minimum)**

CCO[C@@]1(O[C@@]2(C)CCSC[C@H]2C(C)=O)CCNC1, C14H25NO3S:

Harmonic vibrations (cm^-1): 21, 45, 56, 58, 76, 88, 129, 145, 157, 173, 184, 203, 209, 228, 253, 275, 280, 291, 313, 334, 345, 352, 370, 391, 416, 444, 473, 519, 532, 560, 606, 626, 654, 680, 711, 720, 746, 774, 798, 825, 846, 861, 872, 881, 916, 944, 961, 963, 976, 984, 987, 1009, 1024, 1040, 1044, 1068, 1078, 1088, 1104, 1123, 1135, 1153, 1161, 1165, 1190, 1207, 1212, 1222, 1241, 1262, 1270, 1285, 1295, 1306, 1312, 1314, 1338, 1344, 1354, 1363, 1379, 1384, 1390, 1403, 1414, 1433, 1466, 1470, 1474, 1482, 1484, 1485, 1486, 1492, 1498, 1506, 1508, 1512, 1520, 1539, 1746, 3028, 3036, 3040, 3045, 3050, 3051, 3052, 3054, 3057, 3066, 3080, 3099, 3105, 3107, 3118, 3122, 3125, 3132, 3132, 3134, 3136, 3142, 3158, 3167, 3493
Zero-point energy: 241.3 kcal/mol
Entropy at 298.15 K (vibrations below 60 cm^-1 counted as 60): 604.9 J/(mol K)
Rotational constants (GHz): 0.508, 0.264, 0.227

44
CCO[C@@]1(O[C@@]2(C)CCSC[C@H]2C(C)=O)CCNC1 C14H25NO3S
C -0.1553 3.5721 1.1261
C -0.3574 2.1698 1.6449
O 0.8496 1.4421 1.4062
C 0.7231 0.0473 1.4679
O -0.1034 -0.4658 0.4350
C 0.1793 -0.3234 -0.9780
C 1.4558 0.4448 -1.3165
C 0.2769 -1.7539 -1.5202
C 0.3098 -1.8539 -3.0391
S -1.2039 -1.2200 -3.7907
C -1.1504 0.4322 -3.0645
C -1.0195 0.4772 -1.5334
C -2.3678 0.2028 -0.8622
C -2.8886 -1.1938 -0.6671
O -3.0297 1.1613 -0.5154
C 2.1292 -0.5871 1.5086
C 2.1723 -1.3202 2.8574
N 0.7827 -1.6550 3.1813
C 0.0658 -0.4533 2.7744
H 0.0174 3.5619 0.0507
H -1.0406 4.1742 1.3243
H 0.7016 4.0391 1.6082
H -0.5695 2.1864 2.7169
H -1.1942 1.6898 1.1377
H 1.4861 0.6265 -2.3895
H 2.3491 -0.1191 -1.0593
H 1.4845 1.4011 -0.8038
H -0.5592 -2.3383 -1.1418
H 1.1897 -2.1959 -1.1122
H 1.1698 -1.3327 -3.4601
H 0.3774 -2.8968 -3.3453
H -2.0725 0.9287 -3.3662
H -0.3275 0.9839 -3.5187
H -0.8318 1.5243 -1.2807
H -3.9148 -1.1358 -0.3164
H -2.8298 -1.7600 -1.5951
H -2.2732 -1.6987 0.0764
H 2.9022 0.1689 1.3919
H 2.2193 -1.3129 0.7041
H 2.5472 -0.6587 3.6400
H 2.7947 -2.2117 2.8425
H 0.4868 -2.4199 2.5842
H 0.2181 0.3055 3.5440
H -0.9991 -0.6327 2.6533

CCO[C@@]1(O[C@]2(C)CCSC[C@@H]2C(C)=O)CCNC1, C14H25NO3S:

Harmonic vibrations (cm^-1): 29, 35, 57, 67, 74, 100, 118, 129, 145, 154, 173, 193, 228, 248, 267, 268, 277, 289, 319, 326, 344, 348, 364, 387, 433, 453, 484, 517, 530, 542, 572, 604, 607, 675, 697, 735, 768, 783, 790, 815, 840, 861, 879, 898, 933, 936, 952, 963, 975, 983, 1011, 1016, 1036, 1043, 1056, 1088, 1095, 1120, 1126, 1138, 1148, 1156, 1173, 1177, 1185, 1190, 1203, 1234, 1236, 1245, 1255, 1267, 1279, 1290, 1302, 1314, 1326, 1332, 1341, 1355, 1384, 1389, 1399, 1405, 1417, 1434, 1445, 1462, 1469, 1473, 1478, 1482, 1485, 1493, 1501, 1504, 1509, 1513, 1527, 1536, 1753, 2963, 2983, 3033, 3046, 3046, 3046, 3057, 3058, 3061, 3069, 3072, 3088, 3101, 3103, 3114, 3116, 3118, 3122, 3128, 3130, 3133, 3151, 3161, 3162, 3545
Zero-point energy: 241.0 kcal/mol
Entropy at 298.15 K (vibrations below 60 cm^-1 counted as 60): 606.5 J/(mol K)
Rotational constants (GHz): 0.459, 0.280, 0.224

44
CCO[C@@]1(O[C@]2(C)CCSC[C@@H]2C(C)=O)CCNC1 C14H25NO3S
C 3.8939 -0.3167 1.3823
C 2.9774 0.7017 0.7481
O 1.7442 0.0426 0.4911
C 0.6951 0.8126 -0.0548
O -0.3142 -0.0761 -0.4521
C -0.7765 -1.1613 0.3799
C -0.8514 -0.8299 1.8641
C 0.1286 -2.3894 0.2024
C 0.3401 -2.7927 -1.2449
S -1.2005 -3.3044 -2.0361
C -2.1494 -1.8141 -1.6760
C -2.1858 -1.4762 -0.1848
C -3.1720 -0.3498 0.1076
C -3.2984 0.7880 -0.8730
O -3.8491 -0.3833 1.1145
C 0.2075 1.9391 0.8961
C 0.3713 3.2263 0.0872
N 1.4598 2.8925 -0.8322
C 1.1062 1.5700 -1.3276
H 4.0497 -1.1597 0.7113
H 4.8602 0.1347 1.6022
H 3.4662 -0.6898 2.3114
H 2.8268 1.5558 1.4122
H 3.4030 1.0871 -0.1800
H -1.5288 -0.0092 2.0808
H -1.2278 -1.7054 2.3923
H 0.1402 -0.5963 2.2446
H 1.0906 -2.1657 0.6596
H -0.3260 -3.2208 0.7453
H 1.0046 -3.6530 -1.3087
H 0.7850 -1.9746 -1.8103
H -1.7403 -0.9823 -2.2466
H -3.1576 -2.0154 -2.0396
H -2.5550 -2.3411 0.3692
H -2.3149 1.1897 -1.1101
H -3.9433 1.5529 -0.4510
H -3.7330 0.4243 -1.8053
H 0.8149 1.9580 1.7984
H -0.8248 1.7736 1.1852
H 0.6312 4.0864 0.7010
H -0.5638 3.4508 -0.4438
H 1.5428 3.5661 -1.5809
H 1.9367 1.0795 -1.8325
H 0.2365 1.5754 -1.9968

N[C@@]12O[C@@H](O)C[C@H]1[C@@](B(O)O)(C(=O)C=O)[C@@H](/C=N\O)N2C(F)F, C10H14BF2N3O7:

Harmonic vibrations (cm^-1): 30, 48, 65, 73, 80, 96, 103, 118, 123, 140, 143, 146, 151, 173, 196, 212, 224, 260, 304, 310, 334, 351, 366, 372, 379, 395, 410, 418, 441, 484, 500, 517, 524, 555, 569, 574, 584, 627, 638, 655, 670, 684, 740, 762, 797, 831, 855, 874, 892, 898, 942, 954, 956, 982, 994, 1005, 1023, 1032, 1042, 1069, 1096, 1111, 1126, 1146, 1170, 1185, 1215, 1243, 1256, 1272, 1288, 1299, 1306, 1320, 1339, 1349, 1360, 1366, 1368, 1375, 1382, 1407, 1432, 1445, 1447, 1464, 1502, 1645, 1711, 1755, 1771, 2981, 3046, 3064, 3082, 3109, 3156, 3168, 3227, 3514, 3616, 3829, 3849, 3877, 3882
Zero-point energy: 171.9 kcal/mol
Entropy at 298.15 K (vibrations below 60 cm^-1 counted as 60): 646.6 J/(mol K)
Rotational constants (GHz): 0.328, 0.291, 0.205

37
N[C@@]12O[C@@H](O)C[C@H]1[C@@](B(O)O)(C(=O)C=O)[C@@H](/C=N\O)N2C(F)F C10H14BF2N3O7
N 0.1960 -0.3019 2.2504
C -0.0153 0.7341 1.2614
O 0.4741 1.9871 1.7048
C 1.9001 1.9395 1.4702
O 2.5879 1.7257 2.6682
C 2.1900 0.7442 0.5304
C 0.7896 0.4962 0.0084
C 0.0347 -0.6842 -0.6244
B 0.4505 -0.9352 -2.1444
O 0.5130 -2.2216 -2.5765
O 0.7557 0.1714 -2.8763
C 0.1268 -1.9863 0.1370
O -0.8142 -2.6721 0.4666
C 1.5150 -2.5639 0.3765
O 2.5059 -2.1683 -0.1851
C -1.3921 -0.0365 -0.5134
C -2.5688 -0.9520 -0.6457
N -3.0647 -1.3405 -1.7527
O -2.3091 -0.8401 -2.8397
N -1.3970 0.6674 0.8051
C -2.1207 1.8698 0.8589
F -1.8107 2.7360 -0.1594
F -3.4407 1.6096 0.7049
H -0.6690 -0.5013 2.7320
H 0.9038 -0.0218 2.9169
H 2.1585 2.9068 1.0413
H 2.4676 2.4981 3.2264
H 2.9120 1.0020 -0.2385
H 2.5865 -0.0719 1.1262
H 0.5612 1.3403 -0.6476
H 0.7885 -2.3465 -3.4849
H 0.9580 0.0131 -3.7988
H 1.5168 -3.4167 1.0735
H -1.4552 0.7009 -1.3163
H -3.0834 -1.2942 0.2387
H -2.8024 -1.1763 -3.5903
H -1.9488 2.3890 1.7961